Heats of reaction, calculated (isolated molecules, 298.15 K, ±0.5 to 1 kcal/mol)

| reaction | reaction enthalpy (kcal/mol) | ΔG (kcal/mol) |
| --- | --- | --- |
| CCC1CCC(O)C1 + C = CC + CC1CCC(O)C1 | 2.6 | 1.7 |
| CCC1CCC(O)C1 = CCC1CC=CC1 + O | 8.8 | -2.2 |
| CCC1CCC(O)C1 = CCC1CCC(=O)C1 + [H][H] | 11.3 | 2.7 |
| CCC1CCC(O)C1 + ClCl = CCC1CCC(O)C1Cl + Cl | -33.0 | -32.2 |
| CS(=O)CCOO = CS(=O)CC=O + O | -53.0 | -65.6 |
| CS(=O)CCOO + ClCl = CS(=O)C(Cl)COO + Cl | -27.0 | -26.1 |
| CS(=O)CCOO + ClCl = CS(=O)CC(Cl)OO + Cl | -29.2 | -28.6 |
| CS(=O)CCOO + [H][H] = CS(=O)CCO + O | -74.7 | -77.7 |
| CN(CC(=O)O)C(=O)CC(F)(F)F + ClCl = O=C(O)CN(CCl)C(=O)CC(F)(F)F + Cl | -29.3 | -28.4 |
| CN(CC(=O)O)C(=O)CC(F)(F)F = CN(C)C(=O)CC(F)(F)F + O=C=O | -6.4 | -17.7 |
| CN(CC(=O)O)C(=O)CC(F)(F)F + O = CNCC(=O)O + O=C(O)CC(F)(F)F | 6.0 | 4.6 |
| CN(CC(=O)O)C(=O)CC(F)(F)F + C = CCN(C)C(=O)CC(F)(F)F + O=CO | 8.2 | 6.1 |
| NCC(O)C(=O)OCS = NC=CC(=O)OCS + O | -2.5 | -13.9 |
| NCC(O)C(=O)OCS = NCC(=O)C(=O)OCS + [H][H] | 23.6 | 14.0 |
| NCC(O)C(=O)OCS + O = NCC(O)C(=O)O + OCS | 1.9 | 1.0 |
| NCC(O)C(=O)OCS + ClCl = NC(Cl)C(O)C(=O)OCS + Cl | -31.2 | -31.0 |
| C=CCC(O)C=CCN + C=CC=C = NCC=CC(O)CC1CC=CCC1 | -39.0 | -24.0 |
| C=CCC(O)C=CCN + ClCl = C=CCC(O)(Cl)C=CCN + Cl | -35.0 | -33.0 |
| C=CCC(O)C=CCN + Br = CC(Br)CC(O)C=CCN | -19.2 | -7.6 |
| C=CCC(O)C=CCN + ClCl = C=CC(Cl)C(O)C=CCN + Cl | -29.9 | -28.9 |
| C=CC(OCC=COC(C)=O)SC + OO = C=CC(OCC=COC(C)=O)S(C)=O + O | -52.7 | -50.0 |
| C=CC(OCC=COC(C)=O)SC + O = C=CC(OCCC(O)OC(C)=O)SC | -16.2 | -5.0 |
| C=CC(OCC=COC(C)=O)SC + ClCl = C=CC(OCC=COC(C)=O)SCCl + Cl | -26.3 | -25.6 |
| C=CC(OCC=COC(C)=O)SC + C=CC=C = C=CC(OCC1CC=CCC1OC(C)=O)SC | -42.6 | -27.8 |
| COC(=O)C1CCC(S(C)(=O)=O)C1 + O = CO + CS(=O)(=O)C1CCC(C(=O)O)C1 | 5.0 | 3.6 |
| COC(=O)C1CCC(S(C)(=O)=O)C1 + ClCl = COC(=O)C1CCC(S(=O)(=O)CCl)C1 + Cl | -22.4 | -21.8 |
| COC(=O)C1CCC(S(C)(=O)=O)C1 + C = CC1CCC(S(C)(=O)=O)C1 + COC=O | 9.3 | 6.9 |
| COC(=O)C1CCC(S(C)(=O)=O)C1 + ClCl = COC(=O)C1(Cl)CCC(S(C)(=O)=O)C1 + Cl | -27.8 | -27.1 |
| CC(=O)C1CC(Br)C(=O)O1 = CC(=O)C1C=CC(=O)O1 + Br | 10.0 | -0.9 |
| CC(=O)C1CC(Br)C(=O)O1 + C = CC1CC(Br)C(=O)O1 + CC=O | 5.7 | 3.5 |
| CC(=O)C1CC(Br)C(=O)O1 + O = CC(O)(O)C1CC(Br)C(=O)O1 | -8.5 | 3.5 |
| CC(=O)C1CC(Br)C(=O)O1 + C#N = CC(O)(C#N)C1CC(Br)C(=O)O1 | -12.5 | -0.9 |
| CN(C)c1ccc2cccc([N+](=O)[O-])c2c1 + O[N+](=O)[O-] = CN(C)c1cc([N+](=O)[O-])c2cccc([N+](=O)[O-])c2c1 + O | -26.0 | -24.7 |
| CN(C)c1ccc2cccc([N+](=O)[O-])c2c1 + O[N+](=O)[O-] = CN(C)c1cc2c([N+](=O)[O-])cccc2cc1[N+](=O)[O-] + O | -22.0 | -20.1 |
| CN(C)c1ccc2cccc([N+](=O)[O-])c2c1 + 3 [H][H] = CN(C)c1ccc2cccc(N)c2c1 + 2 O | -110.9 | -107.3 |
| CN(C)c1ccc2cccc([N+](=O)[O-])c2c1 + ClCl = CN(C)c1ccc2cccc([N+](=O)[O-])c2c1Cl + Cl | -19.3 | -17.9 |
| COP(=O)(O)OCC(=O)O + ClCl = COP(=O)(O)OC(Cl)C(=O)O + Cl | -24.0 | -23.3 |
| COP(=O)(O)OCC(=O)O + ClCl = O=C(O)COP(=O)(O)OCCl + Cl | -25.6 | -25.2 |
| COP(=O)(O)OCC(=O)O = COP(=O)(O)OC + O=C=O | -4.6 | -16.7 |
| COP(=O)(O)OCC(=O)O + O = CO + O=C(O)COP(=O)(O)O | 3.0 | 2.1 |
| CP(C)(=O)C=CBr + Br = CP(C)(=O)CC(Br)Br | -13.9 | -2.8 |
| CP(C)(=O)C=CBr + Cl = CP(C)(=O)CC(Cl)Br | -12.5 | -1.5 |
| CP(C)(=O)C=CBr + Br = CP(C)(=O)C(Br)CBr | -15.9 | -4.9 |
| CP(C)(=O)C=CBr + C=CC=C = CP(C)(=O)C1CC=CCC1Br | -41.1 | -25.5 |
| COCCC(F)OC(F)(F)F + ClCl = FC(CCOCCl)OC(F)(F)F + Cl | -31.9 | -30.9 |
| COCCC(F)OC(F)(F)F + C = CCCOC + FCOC(F)(F)F | 10.3 | 7.5 |
| COCCC(F)OC(F)(F)F + ClCl = COCCC(F)(Cl)OC(F)(F)F + Cl | -24.4 | -23.7 |
| COCCC(F)OC(F)(F)F + C = CCC(F)OC(F)(F)F + COC | 6.0 | 4.1 |